Calculated positions (Å), relaxed molecules. Atoms in the order of the SMILES, hydrogens last

C=CO[C@H](/C=C\O)CC#N

atom x y z
C1 -0.598 -1.817 -1.614
C2 -0.912 -1.687 -0.329
O3 -0.681 -0.607 0.479
C4 -0.181 0.575 -0.148
C5 1.295 0.518 -0.406
C6 2.174 -0.169 0.331
O7 1.900 -0.955 1.394
C8 -0.523 1.718 0.809
C9 -1.968 1.870 0.988
N10 -3.111 1.989 1.106
H11 -0.868 -2.733 -2.113
H12 -0.073 -1.064 -2.180
H13 -1.411 -2.464 0.232
H14 -0.725 0.721 -1.084
H15 1.681 1.099 -1.232
H16 3.231 -0.144 0.108
H17 0.941 -1.027 1.475
H18 -0.116 2.647 0.414
H19 -0.054 1.533 1.773

CO/C=C(\O)CN(C)C

atom x y z
C1 -2.667 -2.391 0.255
O2 -2.559 -1.629 -0.940
C3 -1.453 -0.860 -1.100
C4 -0.336 -0.755 -0.371
O5 -0.073 -1.447 0.784
C6 0.791 0.138 -0.792
N7 1.279 0.875 0.372
C8 2.584 1.458 0.115
C9 0.330 1.904 0.771
H10 -3.620 -2.907 0.186
H11 -2.657 -1.745 1.131
H12 -1.857 -3.112 0.337
H13 -1.520 -0.269 -2.002
H14 0.623 -0.928 1.216
H15 1.623 -0.474 -1.151
H16 0.478 0.802 -1.608
H17 2.940 1.965 1.011
H18 3.293 0.673 -0.143
H19 2.558 2.189 -0.707
H20 0.208 2.670 -0.009
H21 0.680 2.388 1.681
H22 -0.641 1.454 0.962

Cc1ccc([C@H](CC=O)C[S@@](C)=O)cc1

atom x y z
C1 0.096 4.758 0.109
C2 -0.005 3.265 -0.021
C3 -0.435 2.674 -1.208
C4 -0.564 1.294 -1.319
C5 -0.262 0.462 -0.245
C6 -0.402 -1.041 -0.364
C7 -1.562 -1.557 0.488
C8 -2.908 -1.231 -0.089
O9 -3.086 -0.764 -1.190
C10 0.919 -1.726 -0.002
S11 0.980 -3.436 -0.583
C12 2.637 -3.774 0.019
O13 0.057 -4.237 0.264
C14 0.167 1.050 0.946
C15 0.296 2.429 1.053
H16 -0.844 5.181 0.462
H17 0.873 5.039 0.818
H18 0.326 5.220 -0.850
H19 -0.675 3.301 -2.058
H20 -0.917 0.857 -2.243
H21 -0.629 -1.267 -1.409
H22 -1.514 -2.646 0.598
H23 -1.516 -1.149 1.503
H24 -3.769 -1.473 0.558
H25 1.091 -1.749 1.077
H26 1.752 -1.214 -0.487
H27 2.835 -4.822 -0.190
H28 2.663 -3.594 1.092
H29 3.353 -3.145 -0.507
H30 0.408 0.431 1.801
H31 0.636 2.863 1.985